Enthalpies of homolysis (computed, gas phase, 298.15 K, some bonds left out, machine-learned potential, ±2 kJ/mol):

**CSC(C)(C)CO**

bond: radicals formed; enthalpy of homolysis (kJ/mol)
- O-H: CSC(C)(C)C[O] + [H] (hydrogen atom); 444.9
- C-H: [CH2]C(C)(CO)SC + [H] (hydrogen atom); 420.8
- C-O: [CH2]C(C)(C)SC + [OH] (hydroxyl radical); 398.6
- C-H: [CH2]SC(C)(C)CO + [H] (hydrogen atom); 393.2
- C-H: CSC(C)(C)[CH]O + [H] (hydrogen atom); 392.2
- C-C: CS[C](C)CO + [CH3] (methyl radical); 353.7
- C-C: CS[C](C)C + [CH2]O; 341.8
- C-S: [CH3] (methyl radical) + CC(C)([S])CO; 309.4
- C-S: C[S] + C[C](C)CO; 305.5

**C=CNC(C=C)C(=O)O**

- C-H: [CH]=CNC(C=C)C(=O)O + [H] (hydrogen atom); 473.3
- C-H: [CH]=CC(NC=C)C(=O)O + [H] (hydrogen atom); 472.8
- C-H: C=[C]C(NC=C)C(=O)O + [H] (hydrogen atom); 462.0
- C-O: C=CNC([C]=O)C=C + [OH] (hydroxyl radical); 461.3
- C-H: C=[C]NC(C=C)C(=O)O + [H] (hydrogen atom); 451.2
- C-N: [CH]=C (vinyl radical) + C=CC([NH])C(=O)O; 427.9
- N-H: C=C[N]C(C=C)C(=O)O + [H] (hydrogen atom); 364.4
- C-C: C=CN[CH]C(=O)O + [CH]=C (vinyl radical); 332.2
- C-H: C=CN[C](C=C)C(=O)O + [H] (hydrogen atom); 304.5
- C-C: C=C[CH]NC=C + O=[C]O; 294.4
- C-N: C=C[NH] + C=C[CH]C(=O)O; 224.9

**OB(O)c1nnc(F)o1**

- B-O: [OH] (hydroxyl radical) + O[B]c1nnc(F)o1; 618.0
- C-F: OB(O)c1nn[c]o1 + [F] (fluorine atom); 525.1
- C-B: O[B]O + Fc1nn[c]o1; 524.7
- O-H: [O]B(O)c1nnc(F)o1 + [H] (hydrogen atom); 476.4